Calculated conformers (isolated molecules, atoms numbered as in the SMILES, hydrogens last, ±0.1 kcal/mol):

**COC(=O)[C@H]1CO[C@H](OC(C)=O)C1**

conformer: shape | ΔE (kcal/mol)
- 1: C1-O2-C3-O4 0°; O2-C3-C5-C6 75°; O7-C8-O9-C10 84°; C8-O9-C10-C11 -176° | 0.00
- 2: C1-O2-C3-O4 -1°; O2-C3-C5-C6 137°; O7-C8-O9-C10 83°; C8-O9-C10-C11 -175° | 0.03
- 3: C1-O2-C3-O4 -1°; O2-C3-C5-C6 147°; O7-C8-O9-C10 162°; C8-O9-C10-C11 -176° | 0.09
- 4: C1-O2-C3-O4 -1°; O2-C3-C5-C6 164°; O7-C8-O9-C10 161°; C8-O9-C10-C11 -176° | 0.19
- 5: C1-O2-C3-O4 1°; O2-C3-C5-C6 82°; O7-C8-O9-C10 161°; C8-O9-C10-C11 -178° | 0.21

**COC(=O)[C@H]1CO[C@H](OC)C1**

- 1: C1-O2-C3-O4 1°; O2-C3-C5-C6 68°; O7-C8-O9-C10 67° | 0.00
- 2: C1-O2-C3-O4 1°; O2-C3-C5-C6 78°; O7-C8-O9-C10 64° | 0.05
- 3: C1-O2-C3-O4 -1°; O2-C3-C5-C6 172°; O7-C8-O9-C10 64° | 0.24
- 4: C1-O2-C3-O4 0°; O2-C3-C5-C6 -60°; O7-C8-O9-C10 64° | 0.90